Proton affinities, computed (isolated molecules, 298.15 K, ±0.6 kcal/mol)

CCc1ccc2cc(N)oc2c1

ion formed	atom	proton affinity (kcal/mol)
CCc1ccc2cc([NH3+])oc2c1	N	204.0

CCc1ccc2cc(NC(C)=O)oc2c1

ion formed	atom	proton affinity (kcal/mol)
CCc1ccc2cc(NC(C)=[OH+])oc2c1	O	213.3

CCc1ccc2cc(S(C)(=O)=O)oc2c1

ion formed	atom	proton affinity (kcal/mol)
CCc1ccc2cc(S(C)(=O)=[OH+])oc2c1	O	198.1

CN(C)c1cc2ccc(C#N)cc2o1

ion formed	atom	proton affinity (kcal/mol)
CN(C)c1cc2ccc(C#[NH+])cc2o1	N	209.6
C[NH+](C)c1cc2ccc(C#N)cc2o1	N	207.9

CN(C)c1cc2ccc(C(=O)O)cc2o1

ion formed	atom	proton affinity (kcal/mol)
CN(C)c1cc2ccc(C(O)=[OH+])cc2o1	O	214.7
C[NH+](C)c1cc2ccc(C(=O)O)cc2o1	N	212.1

CN(C)c1cc2ccc(C(F)(F)F)cc2o1

ion formed	atom	proton affinity (kcal/mol)
C[NH+](C)c1cc2ccc(C(F)(F)F)cc2o1	N	210.5

CN(C)c1cc2ccc(C(N)=O)cc2o1

ion formed	atom	proton affinity (kcal/mol)
CN(C)c1cc2ccc(C(N)=[OH+])cc2o1	O	225.1
C[NH+](C)c1cc2ccc(C(N)=O)cc2o1	N	213.5

CN(C)c1cc2ccc(C=O)cc2o1

ion formed	atom	proton affinity (kcal/mol)
CN(C)c1cc2ccc(C=[OH+])cc2o1	O	224.4
C[NH+](C)c1cc2ccc(C=O)cc2o1	N	210.9

CN(C)c1cc2ccc(F)cc2o1

ion formed	atom	proton affinity (kcal/mol)
C[NH+](C)c1cc2ccc(F)cc2o1	N	214.0

CN(C)c1cc2ccc(S(C)(=O)=O)cc2o1

ion formed	atom	proton affinity (kcal/mol)
C[NH+](C)c1cc2ccc(S(C)(=O)=O)cc2o1	N	209.4
CN(C)c1cc2ccc(S(C)(=O)=[OH+])cc2o1	O	208.5

CN(C)c1cc2ccc(S)cc2o1

ion formed	atom	proton affinity (kcal/mol)
C[NH+](C)c1cc2ccc(S)cc2o1	N	215.7
CN(C)c1cc2ccc([SH2+])cc2o1	S	200.4